Calculated enthalpies of isomers (gas phase, 298.15 K):

C14H24N2O4S (±0.9 kcal/mol)

isomer: ΔH relative to the lowest isomer listed (kcal/mol)
- CCOCCN(OC(=O)[C@@H]1O[C@H]2CCCN[C@H]2S1)C1CC1: 75.5
- O=[N+]([O-])[C@@]12CCCC[C@@H]1C[C@@H](O[C@]1(O)CNCSC1)CC2: 48.2
- C=C[C@@H]1[C@@H](OC(=O)[C@@H]2CCCNC2)[C@H](N)C[C@H]1S(C)(=O)=O: 10.2
- CN[C@@]1(S(=O)(=O)[C@@H]2CC[C@@H]3CCCC[C@H]32)CCN1C(=O)O: 0.0

C5H5ClO (±0.17 kcal/mol)

- C#C[C@@H](O)/C=C\Cl: 0.8
- C#C[C@@H](O)/C=C/Cl: 0.0

C14H18N4O4S2 (±0.3 kcal/mol)

- CO[C@@H](NC(=O)c1ccccc1)[C@](C)(CS(C)(=O)=O)c1nnns1: 0.3
- CO[C@@H](NC(=O)c1ccccc1)[C@@](C)(CS(C)(=O)=O)c1nnns1: 0.0